Conformers (computed, isolated molecules, atoms numbered as in the SMILES, hydrogens last, machine-learned potential, ±0.1 kcal/mol)

**C=COC(=O)c1cc[nH]c1**

conformer  shape                                                relative energy (kcal/mol)
1          C1-C2-O3-C4 -179°; C2-O3-C4-O5 0°; O3-C4-C6-C7 180°  0.00
2          C1-C2-O3-C4 180°; C2-O3-C4-O5 0°; O3-C4-C6-C7 0°     0.04
3          C1-C2-O3-C4 -5°; C2-O3-C4-O5 -1°; O3-C4-C6-C7 -180°  3.40

**C/C=C/[C@@H](C=O)N(C)C**

conformer  shape                                                   relative energy (kcal/mol)
1          C2-C3-C4-C5 109°; C3-C4-C5-O6 -107°; C3-C4-N7-C8 58°    0.00
2          C2-C3-C4-C5 -89°; C3-C4-C5-O6 -100°; C3-C4-N7-C8 -173°  0.53
3          C2-C3-C4-C5 131°; C3-C4-C5-O6 -9°; C3-C4-N7-C8 -54°     0.64
4          C2-C3-C4-C5 103°; C3-C4-C5-O6 110°; C3-C4-N7-C8 58°     1.28
5          C2-C3-C4-C5 -18°; C3-C4-C5-O6 121°; C3-C4-N7-C8 167°    2.08

**O=CC/C=C/[C@@H]1CO1**

conformer  shape                                                  relative energy (kcal/mol)
1          O1-C2-C3-C4 -1°; C2-C3-C4-C5 120°; C4-C5-C6-C7 65°     0.00
2          O1-C2-C3-C4 -122°; C2-C3-C4-C5 -109°; C4-C5-C6-C7 70°  0.23
3          O1-C2-C3-C4 -130°; C2-C3-C4-C5 119°; C4-C5-C6-C7 72°   0.24
4          O1-C2-C3-C4 130°; C2-C3-C4-C5 -116°; C4-C5-C6-C7 71°   0.30
5          O1-C2-C3-C4 -3°; C2-C3-C4-C5 -126°; C4-C5-C6-C7 -84°   2.40

**O=CC/C=C\[C@@H]1CO1**

conformer  shape                                                  relative energy (kcal/mol)
1          O1-C2-C3-C4 -117°; C2-C3-C4-C5 -93°; C4-C5-C6-C7 97°   0.00
2          O1-C2-C3-C4 1°; C2-C3-C4-C5 -125°; C4-C5-C6-C7 86°     0.24
3          O1-C2-C3-C4 122°; C2-C3-C4-C5 -88°; C4-C5-C6-C7 -143°  0.39
4          O1-C2-C3-C4 1°; C2-C3-C4-C5 131°; C4-C5-C6-C7 89°      0.39
5          O1-C2-C3-C4 116°; C2-C3-C4-C5 83°; C4-C5-C6-C7 62°     0.50

**CC(=O)[C@H]1C=C[C@@H](CF)C=C1**

conformer  shape                              relative energy (kcal/mol)
1          C1-C2-C4-C5 -83°; C6-C7-C8-F9 63°  0.00
2          C1-C2-C4-C5 75°; C6-C7-C8-F9 -62°  0.91

**CN(/C=C/N)CCF**

conformer  shape                                                                     relative energy (kcal/mol)
1          C1-N2-C3-C4 -2°; C3-C4-N5-H14 134°; C1-N2-C6-C7 -68°; N2-C6-C7-F8 73°     0.00
2          C1-N2-C3-C4 -7°; C3-C4-N5-H14 -13°; C1-N2-C6-C7 -68°; N2-C6-C7-F8 -72°    0.81
3          C1-N2-C3-C4 4°; C3-C4-N5-H14 -11°; C1-N2-C6-C7 69°; N2-C6-C7-F8 178°      0.88
4          C1-N2-C3-C4 -150°; C3-C4-N5-H14 -8°; C1-N2-C6-C7 69°; N2-C6-C7-F8 -74°    1.07
5          C1-N2-C3-C4 147°; C3-C4-N5-H14 -12°; C1-N2-C6-C7 -66°; N2-C6-C7-F8 -177°  2.32